**Conformers of CC(C)(C)[C@@H](CO)[C@@H]1C[C@H](NN)CO1, calculated (isolated molecules, atoms numbered as in the SMILES, hydrogens last, ±0.4 kJ/mol)**

conformer: shape | ΔE (kJ/mol)
1: C1-C2-C5-C6 -76°; C2-C5-C6-O7 -179°; C5-C6-O7-H27 0°; C2-C5-C8-C9 -83°; C9-C10-N11-N12 -172°; hydrogen bond O7-H···O14 1.86 Å; hydrogen bond N11-H···O7 2.15 Å | 0.00
2: C1-C2-C5-C6 -171°; C2-C5-C6-O7 -152°; C5-C6-O7-H27 -53°; C2-C5-C8-C9 -67°; C9-C10-N11-N12 175°; hydrogen bond O7-H···O14 1.97 Å | 4.82
3: C1-C2-C5-C6 -83°; C2-C5-C6-O7 58°; C5-C6-O7-H27 149°; C2-C5-C8-C9 -80°; C9-C10-N11-N12 56° | 9.86
4: C1-C2-C5-C6 -48°; C2-C5-C6-O7 -152°; C5-C6-O7-H27 -48°; C2-C5-C8-C9 -64°; C9-C10-N11-N12 179°; hydrogen bond O7-H···O14 1.94 Å | 10.64
5: C1-C2-C5-C6 73°; C2-C5-C6-O7 -152°; C5-C6-O7-H27 -49°; C2-C5-C8-C9 -64°; C9-C10-N11-N12 62°; hydrogen bond O7-H···O14 1.94 Å | 11.00